Computed electron affinities of radicals (gas phase, 298.15 K, ±0.5 kcal/mol)

radical,anion,electron affinity (kcal/mol)
CCCOC(=O)[CH]F,CCCOC(=O)[CH-]F,37.5